Bond dissociation enthalpies, calculated (isolated molecules, 298.15 K, from a machine-learned potential, ±3 kJ/mol):

CC(=O)OCC=Cc1cccc(Cl)c1

bond	radicals formed	bond dissociation enthalpy (kJ/mol)
C-O	CC([O])=O + [CH2]C=Cc1cccc(Cl)c1	290
C-H	CC(=O)O[CH]C=Cc1cccc(Cl)c1 + hydrogen atom, [H]	330
C-C	methyl radical, [CH3] + O=[C]OCC=Cc1cccc(Cl)c1	395
C-Cl	CC(=O)OCC=Cc1c[c]ccc1 + chlorine atom, [Cl]	405
C-H	[CH2]C(=O)OCC=Cc1cccc(Cl)c1 + hydrogen atom, [H]	412
C-O	acetyl radical, C[C]=O + [O]CC=Cc1cccc(Cl)c1	417
C-C	[CH2]OC(C)=O + [CH]=Cc1cccc(Cl)c1	420
C-H	CC(=O)OCC=[C]c1cccc(Cl)c1 + hydrogen atom, [H]	430
C-H	CC(=O)OC[C]=Cc1cccc(Cl)c1 + hydrogen atom, [H]	459
C-H	CC(=O)OCC=Cc1c[c]cc(Cl)c1 + hydrogen atom, [H]	472
C-H	CC(=O)OCC=Cc1[c]ccc(Cl)c1 + hydrogen atom, [H]	473
C-H	CC(=O)OCC=Cc1[c]c(Cl)ccc1 + hydrogen atom, [H]	478
C-H	CC(=O)OCC=Cc1cc[c]c(Cl)c1 + hydrogen atom, [H]	480
C-C	[CH]=CCOC(C)=O + Clc1c[c]ccc1	490

CC(=O)OCC=Cc1cccc(N)c1

bond	radicals formed	bond dissociation enthalpy (kJ/mol)
C-O	CC([O])=O + [CH2]C=Cc1cccc(N)c1	291
C-H	CC(=O)O[CH]C=Cc1cccc(N)c1 + hydrogen atom, [H]	332
N-H	CC(=O)OCC=Cc1cccc([NH])c1 + hydrogen atom, [H]	381
C-C	methyl radical, [CH3] + Nc1cccc(C=CCO[C]=O)c1	392
C-H	[CH2]C(=O)OCC=Cc1cccc(N)c1 + hydrogen atom, [H]	413
C-C	[CH2]OC(C)=O + [CH]=Cc1cccc(N)c1	420
C-O	acetyl radical, C[C]=O + Nc1cccc(C=CC[O])c1	420
C-N	CC(=O)OCC=Cc1c[c]ccc1 + amino radical, [NH2]	436
C-H	CC(=O)OCC=[C]c1cccc(N)c1 + hydrogen atom, [H]	437
C-H	CC(=O)OC[C]=Cc1cccc(N)c1 + hydrogen atom, [H]	460
C-H	CC(=O)OCC=Cc1c[c]cc(N)c1 + hydrogen atom, [H]	471
C-H	CC(=O)OCC=Cc1[c]ccc(N)c1 + hydrogen atom, [H]	474
C-H	CC(=O)OCC=Cc1[c]c(N)ccc1 + hydrogen atom, [H]	476
C-H	CC(=O)OCC=Cc1cc[c]c(N)c1 + hydrogen atom, [H]	476
C-C	[CH]=CCOC(C)=O + Nc1c[c]ccc1	490

CC(=O)OCC=Cc1cccc(S(C)(=O)=O)c1

bond	radicals formed	bond dissociation enthalpy (kJ/mol)
C-O	CC([O])=O + [CH2]C=Cc1cccc(S(C)(=O)=O)c1	295
C-S	CC(=O)OCC=Cc1cccc([S](=O)=O)c1 + methyl radical, [CH3]	306
C-H	CC(=O)O[CH]C=Cc1cccc(S(C)(=O)=O)c1 + hydrogen atom, [H]	335
C-S	CC(=O)OCC=Cc1c[c]ccc1 + C[S](=O)=O	352
C-C	methyl radical, [CH3] + CS(=O)(=O)c1cccc(C=CCO[C]=O)c1	399
C-H	[CH2]C(=O)OCC=Cc1cccc(S(C)(=O)=O)c1 + hydrogen atom, [H]	419
C-O	acetyl radical, C[C]=O + CS(=O)(=O)c1cccc(C=CC[O])c1	422
C-C	[CH2]OC(C)=O + [CH]=Cc1cccc(S(C)(=O)=O)c1	425
C-H	[CH2]S(=O)(=O)c1cccc(C=CCOC(C)=O)c1 + hydrogen atom, [H]	435
C-H	CC(=O)OCC=[C]c1cccc(S(C)(=O)=O)c1 + hydrogen atom, [H]	438
C-H	CC(=O)OC[C]=Cc1cccc(S(C)(=O)=O)c1 + hydrogen atom, [H]	460
C-H	CC(=O)OCC=Cc1[c]c(S(C)(=O)=O)ccc1 + hydrogen atom, [H]	473
C-H	CC(=O)OCC=Cc1c[c]cc(S(C)(=O)=O)c1 + hydrogen atom, [H]	473
C-H	CC(=O)OCC=Cc1[c]ccc(S(C)(=O)=O)c1 + hydrogen atom, [H]	474
C-H	CC(=O)OCC=Cc1cc[c]c(S(C)(=O)=O)c1 + hydrogen atom, [H]	481
C-C	[CH]=CCOC(C)=O + CS(=O)(=O)c1c[c]ccc1	497

CC(=O)OCC=Cc1cccc(S)c1

bond	radicals formed	bond dissociation enthalpy (kJ/mol)
C-O	CC([O])=O + [CH2]C=Cc1cccc(S)c1	290
C-H	CC(=O)O[CH]C=Cc1cccc(S)c1 + hydrogen atom, [H]	331
S-H	CC(=O)OCC=Cc1cccc([S])c1 + hydrogen atom, [H]	337
C-S	CC(=O)OCC=Cc1c[c]ccc1 + sulfanyl radical, [SH]	367
C-C	methyl radical, [CH3] + O=[C]OCC=Cc1cccc(S)c1	394
C-H	[CH2]C(=O)OCC=Cc1cccc(S)c1 + hydrogen atom, [H]	412
C-C	[CH2]OC(C)=O + [CH]=Cc1cccc(S)c1	419
C-O	acetyl radical, C[C]=O + [O]CC=Cc1cccc(S)c1	420
C-H	CC(=O)OCC=[C]c1cccc(S)c1 + hydrogen atom, [H]	437
C-H	CC(=O)OC[C]=Cc1cccc(S)c1 + hydrogen atom, [H]	460
C-H	CC(=O)OCC=Cc1[c]c(S)ccc1 + hydrogen atom, [H]	470
C-H	CC(=O)OCC=Cc1c[c]cc(S)c1 + hydrogen atom, [H]	471
C-H	CC(=O)OCC=Cc1[c]ccc(S)c1 + hydrogen atom, [H]	473
C-H	CC(=O)OCC=Cc1cc[c]c(S)c1 + hydrogen atom, [H]	474
C-C	[CH]=CCOC(C)=O + Sc1c[c]ccc1	490

CC(=O)OCC=Cc1cccc([N+](=O)[O-])c1

bond	radicals formed	bond dissociation enthalpy (kJ/mol)
C-O	CC([O])=O + [CH2]C=Cc1cccc([N+](=O)[O-])c1	290
C-N	CC(=O)OCC=Cc1c[c]ccc1 + O=[N+][O-]	307
C-H	CC(=O)O[CH]C=Cc1cccc([N+](=O)[O-])c1 + hydrogen atom, [H]	330
C-C	methyl radical, [CH3] + O=[C]OCC=Cc1cccc([N+](=O)[O-])c1	394
C-H	[CH2]C(=O)OCC=Cc1cccc([N+](=O)[O-])c1 + hydrogen atom, [H]	412
C-O	acetyl radical, C[C]=O + [O]CC=Cc1cccc([N+](=O)[O-])c1	417
C-C	[CH2]OC(C)=O + [CH]=Cc1cccc([N+](=O)[O-])c1	419
C-H	CC(=O)OCC=[C]c1cccc([N+](=O)[O-])c1 + hydrogen atom, [H]	439
C-H	CC(=O)OC[C]=Cc1cccc([N+](=O)[O-])c1 + hydrogen atom, [H]	459
C-H	CC(=O)OCC=Cc1[c]ccc([N+](=O)[O-])c1 + hydrogen atom, [H]	473
C-H	CC(=O)OCC=Cc1c[c]cc([N+](=O)[O-])c1 + hydrogen atom, [H]	475
C-H	CC(=O)OCC=Cc1[c]c([N+](=O)[O-])ccc1 + hydrogen atom, [H]	481
C-H	CC(=O)OCC=Cc1cc[c]c([N+](=O)[O-])c1 + hydrogen atom, [H]	485
C-C	[CH]=CCOC(C)=O + O=[N+]([O-])c1c[c]ccc1	493

CC(=O)Oc1cccc(C=CCC(C)(C)C)c1

bond	radicals formed	bond dissociation enthalpy (kJ/mol)
C-C	[CH2]C=Cc1cccc(OC(C)=O)c1 + tert-butyl radical, C[C](C)C	286
C-O	acetyl radical, C[C]=O + CC(C)(C)CC=Cc1cccc([O])c1	320
C-H	CC(=O)Oc1cccc(C=C[CH]C(C)(C)C)c1 + hydrogen atom, [H]	354
C-C	C[C](C)CC=Cc1cccc(OC(C)=O)c1 + methyl radical, [CH3]	367
C-C	methyl radical, [CH3] + CC(C)(C)CC=Cc1cccc(O[C]=O)c1	389
C-H	[CH2]C(=O)Oc1cccc(C=CCC(C)(C)C)c1 + hydrogen atom, [H]	412
C-O	CC([O])=O + CC(C)(C)CC=Cc1c[c]ccc1	418
C-C	[CH]=Cc1cccc(OC(C)=O)c1 + [CH2]C(C)(C)C	427
C-H	[CH2]C(C)(C)CC=Cc1cccc(OC(C)=O)c1 + hydrogen atom, [H]	427
C-H	CC(=O)Oc1cccc([C]=CCC(C)(C)C)c1 + hydrogen atom, [H]	435
C-H	CC(=O)Oc1cccc(C=[C]CC(C)(C)C)c1 + hydrogen atom, [H]	449
C-H	CC(=O)Oc1[c]c(C=CCC(C)(C)C)ccc1 + hydrogen atom, [H]	471
C-H	CC(=O)Oc1c[c]cc(C=CCC(C)(C)C)c1 + hydrogen atom, [H]	472
C-H	CC(=O)Oc1cc[c]c(C=CCC(C)(C)C)c1 + hydrogen atom, [H]	475
C-H	CC(=O)Oc1[c]ccc(C=CCC(C)(C)C)c1 + hydrogen atom, [H]	478
C-C	CC(=O)Oc1c[c]ccc1 + [CH]=CCC(C)(C)C	491